## Conformers (computed, isolated molecules, atoms numbered as in the SMILES, hydrogens last, ±0.004 eV)

### C[S@@](=O)C[C@@H](C#N)C(=O)O

| conformer | shape | ΔE (eV) |
| --- | --- | --- |
| 1 | C1-S2-C4-C5 -76°; S2-C4-C5-C6 92°; C4-C5-C8-O9 13°; C5-C8-O10-H17 -178° | 0.000 |
| 2 | C1-S2-C4-C5 -74°; S2-C4-C5-C6 138°; C4-C5-C8-O9 -114°; C5-C8-O10-H17 2°; hydrogen bond O10-H···O3 1.72 Å | 0.007 |
| 3 | C1-S2-C4-C5 -84°; S2-C4-C5-C6 163°; C4-C5-C8-O9 -28°; C5-C8-O10-H17 179° | 0.044 |
| 4 | C1-S2-C4-C5 -160°; S2-C4-C5-C6 -55°; C4-C5-C8-O9 46°; C5-C8-O10-H17 180° | 0.088 |

### C[S@@](=O)C[C@@H](C#N)[S@@](C)=O

| conformer | shape | ΔE (eV) |
| --- | --- | --- |
| 1 | C1-S2-C4-C5 -77°; S2-C4-C5-C6 91°; C4-C5-S8-C9 -69° | 0.000 |
| 2 | C1-S2-C4-C5 -76°; S2-C4-C5-C6 88°; C4-C5-S8-C9 -173° | 0.008 |
| 3 | C1-S2-C4-C5 -166°; S2-C4-C5-C6 170°; C4-C5-S8-C9 -168° | 0.016 |
| 4 | C1-S2-C4-C5 -173°; S2-C4-C5-C6 87°; C4-C5-S8-C9 -67° | 0.079 |
| 5 | C1-S2-C4-C5 80°; S2-C4-C5-C6 83°; C4-C5-S8-C9 -63° | 0.114 |

### C[S@](=O)C[C@H](C#N)[S@@](C)=O

| conformer | shape | ΔE (eV) |
| --- | --- | --- |
| 1 | C1-S2-C4-C5 79°; S2-C4-C5-C6 -87°; C4-C5-S8-C9 -164° | 0.000 |
| 2 | C1-S2-C4-C5 70°; S2-C4-C5-C6 -110°; C4-C5-S8-C9 -81° | 0.013 |
| 3 | C1-S2-C4-C5 172°; S2-C4-C5-C6 -83°; C4-C5-S8-C9 -169° | 0.081 |
| 4 | C1-S2-C4-C5 160°; S2-C4-C5-C6 -161°; C4-C5-S8-C9 -96° | 0.088 |
| 5 | C1-S2-C4-C5 158°; S2-C4-C5-C6 -155°; C4-C5-S8-C9 -166° | 0.093 |